**Conformers, calculated (isolated molecules, atoms numbered as in the SMILES, hydrogens last, ±0.4 kJ/mol)**

OC/C=C\C=C\C(F)(F)F

conformer: shape, energy above the lowest (kJ/mol)
- 1: H11-O1-C2-C3 59°; O1-C2-C3-C4 -122°; C3-C4-C5-C6 -180°; C5-C6-C7-F8 -122°, 0.0
- 2: H11-O1-C2-C3 172°; O1-C2-C3-C4 135°; C3-C4-C5-C6 178°; C5-C6-C7-F8 2°, 3.2
- 3: H11-O1-C2-C3 -56°; O1-C2-C3-C4 -41°; C3-C4-C5-C6 180°; C5-C6-C7-F8 -124°, 4.1
- 4: H11-O1-C2-C3 -179°; O1-C2-C3-C4 0°; C3-C4-C5-C6 180°; C5-C6-C7-F8 1°, 4.2
- 5: H11-O1-C2-C3 -64°; O1-C2-C3-C4 140°; C3-C4-C5-C6 39°; C5-C6-C7-F8 2°, 10.2

OC/C=C/C=C/C(F)F

- 1: H10-O1-C2-C3 57°; O1-C2-C3-C4 -121°; C3-C4-C5-C6 -180°; C5-C6-C7-F8 -121°, 0.0
- 2: H10-O1-C2-C3 -65°; O1-C2-C3-C4 -7°; C3-C4-C5-C6 179°; C5-C6-C7-F8 -124°, 3.0
- 3: H10-O1-C2-C3 -171°; O1-C2-C3-C4 -127°; C3-C4-C5-C6 180°; C5-C6-C7-F8 121°, 4.1
- 4: H10-O1-C2-C3 -66°; O1-C2-C3-C4 -117°; C3-C4-C5-C6 180°; C5-C6-C7-F8 -121°, 5.8
- 5: H10-O1-C2-C3 171°; O1-C2-C3-C4 126°; C3-C4-C5-C6 180°; C5-C6-C7-F8 125°, 7.2

OC/C=C/C=C\C(F)F

- 1: H10-O1-C2-C3 179°; O1-C2-C3-C4 0°; C3-C4-C5-C6 180°; C5-C6-C7-F8 122°, 0.0
- 2: H10-O1-C2-C3 -69°; O1-C2-C3-C4 -7°; C3-C4-C5-C6 178°; C5-C6-C7-F8 -127°, 0.0
- 3: H10-O1-C2-C3 58°; O1-C2-C3-C4 -121°; C3-C4-C5-C6 180°; C5-C6-C7-F8 -123°, 0.1
- 4: H10-O1-C2-C3 170°; O1-C2-C3-C4 127°; C3-C4-C5-C6 -179°; C5-C6-C7-F8 120°, 4.1
- 5: H10-O1-C2-C3 57°; O1-C2-C3-C4 -121°; C3-C4-C5-C6 41°; C5-C6-C7-F8 144°, 7.9